Bond dissociation enthalpy by substituent, calculated (isolated molecules, 298.15 K, ±0.6 kcal/mol)

substituent: molecule, product, bond dissociation enthalpy (kcal/mol)
fluoro: CS(=O)(=O)CC(=O)OCF, [CH2]S(C)(=O)=O + O=[C]OCF, 93.3
dimethylamino: CN(C)COC(=O)CS(C)(=O)=O, CN(C)CO[C]=O + [CH2]S(C)(=O)=O, 93.5
methyl: CCOC(=O)CS(C)(=O)=O, CCO[C]=O + [CH2]S(C)(=O)=O, 94.0
chloro: CS(=O)(=O)CC(=O)OCCl, [CH2]S(C)(=O)=O + O=[C]OCCl, 94.1
trifluoromethyl: CS(=O)(=O)CC(=O)OCC(F)(F)F, [CH2]S(C)(=O)=O + O=[C]OCC(F)(F)F, 94.6
isopropyl: CC(C)COC(=O)CS(C)(=O)=O, CC(C)CO[C]=O + [CH2]S(C)(=O)=O, 94.7
methoxycarbonyl: COC(=O)COC(=O)CS(C)(=O)=O, COC(=O)CO[C]=O + [CH2]S(C)(=O)=O, 95.5
nitro: CS(=O)(=O)CC(=O)OC[N+](=O)[O-], [CH2]S(C)(=O)=O + O=[C]OC[N+](=O)[O-], 96.4